# Bonds broken and formed, computed (gas phase, 298.15 K, bond dissociation enthalpies in kcal/mol, ±0.5 kcal/mol)

CSSC[Si](C)(C)C + methane, C → dimethyl sulfide, CSC + C[Si](C)(C)CS; broken S-S in CSSC[Si](C)(C)C 61.6, C-H in methane, C 104.7; formed S-C in dimethyl sulfide, CSC 72.8, S-H in C[Si](C)(C)CS 83.5; ΔH 166.3 - 156.3 = 10.0 kcal/mol

CN=C(Cc1ccco1)Oc1ccccc1 + methane, C → toluene, Cc1ccccc1 + CN=C(O)Cc1ccco1; broken C-O in CN=C(Cc1ccco1)Oc1ccccc1 85.4, C-H in methane, C 104.7; formed C-C in toluene, Cc1ccccc1 103.0, O-H in CN=C(O)Cc1ccco1 94.6; ΔH 190.1 - 197.6 = -7.5 kcal/mol

N#CCC(=O)CCC(=O)O + hydrogen sulfide, S → O=C(O)S + CCC(=O)CC#N; broken C-C in N#CCC(=O)CCC(=O)O 94.6, S-H in hydrogen sulfide, S 90.9; formed C-S in O=C(O)S 78.1, C-H in CCC(=O)CC#N 101.9; ΔH 185.5 - 180.0 = 5.5 kcal/mol